# Reaction thermochemistry, calculated (gas phase, 298.15 K, ±0.5 kcal/mol)

reaction: heat of reaction (kcal/mol)
- NCC1C=C1C=O + hydrogen chloride, Cl → NCC1CC1(Cl)C=O: -39.2
- NCC1C=C1C=O + hydrogen, [H][H] → NCC1C=C1CO: -20.8
- NCC1C=C1C=O + methanol, CO → COC(O)C1=CC1CN: -14.5
- NCC1C=C1C=O + methane, C → CC1C=C1C=O + methylamine, CN: 5.3
- NCC1C=C1C=O + chlorine, ClCl → NC(Cl)C1C=C1C=O + hydrogen chloride, Cl: -36.8
- NCC1C=C1C=O + methylamine, CN → CN=CC1=CC1CN + water, O: -7.8
- NCC1C=C1C=O + hydrogen chloride, Cl → NCC1C(Cl)C1C=O: -39.3
- NCC1C=C1C=O + methane, C → formaldehyde, C=O + CC1=CC1CN: 8.5
- NCC1C=C1CO → NCC1C=C1C=O + hydrogen, [H][H]: 20.8
- NCC1C=C1CO + methane, C → CC1C=C1CO + methylamine, CN: 8.5
- NCC1C=C1CO + hydrogen bromide, Br → NCC1CC1(Br)CO: -39.9
- NCC1C=C1CO + hydrogen bromide, Br → NCC1C(Br)C1CO: -38.4
- NCC1C=C1CO + water, O → NCC1CC1(O)CO: -35.2
- NCC1C=C1CO + hydrogen, [H][H] → NCC1CC1CO: -50.0
- NCC1C=C1CO + methane, C → CC1=CC1CN + methanol, CO: 7.6
- NCC1C=C1CO + chlorine, ClCl → NC(Cl)C1C=C1CO + hydrogen chloride, Cl: -35.3
- O=C(O)C1=CC1 + methanol, CO → COC(=O)C1=CC1 + water, O: -5.1
- O=C(O)C1=CC1 + chlorine, ClCl → O=C(O)C1=CC1Cl + hydrogen chloride, Cl: -31.4
- O=C(O)C1=CC1 + water, O → O=C(O)C1CC1O: -39.4
- O=C(O)C1=CC1 + methane, C → CC1=CC1 + formic acid, O=CO: 4.3
- O=C(O)C1=CC1 + methylamine, CN → CNC(=O)C1=CC1 + water, O: -8.8
- O=C(O)C1=CC1 + hydrogen, [H][H] → carboxycyclopropane, O=C(O)C1CC1: -59.1
- O=C(O)C1=CC1 + bromine, BrBr → O=C(O)C1(Br)CC1Br: -47.2
- O=C(O)C1=CC1 + hydrogen chloride, Cl → O=C(O)C1(Cl)CC1: -39.7